Reaction energies, calculated (gas phase, 298.15 K, from a machine-learned potential, ±2 kJ/mol)

reaction	type	reaction enthalpy (kJ/mol)
CSc1cc(F)ccn1 + hydrogen peroxide (OO) → CS(=O)c1cc(F)ccn1 + water (O)	oxidation of the sulfur atom with hydrogen peroxide	-203.5
CSc1cc(F)ccn1 + nitric acid (O[N+](=O)[O-]) → CSc1cc(F)c([N+](=O)[O-])cn1 + water (O)	nitration of the aromatic ring with nitric acid	-91.9
C1SCC2CCC2CS1 + chlorine (ClCl) → ClC1CC2CSCSCC12 + hydrogen chloride (Cl)	chlorination of a saturated carbon	-133.7
C1SCC2CCC2CS1 + chlorine (ClCl) → ClC1SCC2CCC2CS1 + hydrogen chloride (Cl)	chlorination of a saturated carbon	-110.1
Clc1noc(Br)n1 + hydrogen chloride (Cl) → Clc1noc(Cl)n1 + hydrogen bromide (Br)	exchange of bromine for chlorine	2.6
CC(=O)OCOC=CN + bromine (BrBr) → CC(=O)OCOC(Br)C(N)Br	addition of bromine to the C=C bond	-118.0
CC(=O)OCOC=CN + chlorine (ClCl) → CC(=O)OC(Cl)OC=CN + hydrogen chloride (Cl)	chlorination of a saturated carbon	-126.6
N#CCF + methane (C) → hydrogen cyanide (C#N) + CCF	exchange of groups with methane	4.2
N#CCF + chlorine (ClCl) → N#CC(F)Cl + hydrogen chloride (Cl)	chlorination of a saturated carbon	-102.9
C#CC1COC(C=O)C1 + hydroxylamine (NO) → C#CC1COC(C=NO)C1 + water (O)	oxime formation	-55.7
C#CC1COC(C=O)C1 + methylamine (CN) → C#CC1COC(C=NC)C1 + water (O)	imine formation with methylamine	-23.5
NCCCN=O + methane (C) → ethylamine (CCN) + CCN=O	exchange of groups with methane	9.3
NCCCN=O + methane (C) → CCCN + CN=O	exchange of groups with methane	16.6
OB(O)C1CCCO1 + chlorine (ClCl) → OB(O)C1CCC(Cl)O1 + hydrogen chloride (Cl)	chlorination of a saturated carbon	-149.7
OB(O)C1CCCO1 + chlorine (ClCl) → OB(O)C1(Cl)CCCO1 + hydrogen chloride (Cl)	chlorination of a saturated carbon	-147.2
N=CC=CCF + methane (C) → C=N + CC=CCF	exchange of groups with methane	42.5
N=CC=CCF + hydrogen ([H][H]) → N=CCCCF	hydrogenation of the C=C bond	-115.8
CC=CO[N+](=O)[O-] + hydrogen chloride (Cl) → CCC(Cl)O[N+](=O)[O-]	addition of hydrogen chloride to the C=C bond	-66.4
CC=CO[N+](=O)[O-] + chlorine (ClCl) → O=[N+]([O-])OC=CCCl + hydrogen chloride (Cl)	chlorination of a saturated carbon	-108.1
CC(O)(O)CCCO → C=C(O)CCCO + water (O)	loss of water	72.4
CC(O)(O)CCCO + chlorine (ClCl) → CC(O)(O)CCC(O)Cl + hydrogen chloride (Cl)	chlorination of a saturated carbon	-149.9
CC(C)(C)Cl + methane (C) → ethane (CC) + CC(C)Cl	exchange of groups with methane	26.3
CC(C)(C)Cl + water (O) → tert-butanol (CC(C)(C)O) + hydrogen chloride (Cl)	exchange of chlorine for hydroxyl	20.6